## Bond dissociation enthalpies (computed, gas phase, 298.15 K, ±0.4 kcal/mol)

### Cc1nc([N+](=O)[O-])co1

bond,radicals formed,bond dissociation enthalpy (kcal/mol)
C-N,Cc1n[c]co1 + O=[N+][O-],74.6
C-H,[CH2]c1nc([N+](=O)[O-])co1 + [H] (hydrogen atom),91.6
C-C,[CH3] (methyl radical) + O=[N+]([O-])c1co[c]n1,116.2
C-H,Cc1nc([N+](=O)[O-])[c]o1 + [H] (hydrogen atom),123.6

### Cc1ncco1

bond,radicals formed,bond dissociation enthalpy (kcal/mol)
C-H,[CH2]c1ncco1 + [H] (hydrogen atom),90.6
C-C,[CH3] (methyl radical) + [c]1ncco1,113.8
C-H,Cc1n[c]co1 + [H] (hydrogen atom),119.0
C-H,Cc1nc[c]o1 + [H] (hydrogen atom),121.1